# Calculated tautomers (isolated molecules, 298.15 K, machine-learned potential, ±0.6 kcal/mol)

tautomer A                   tautomer B                   ΔH (A to B) (kcal/mol)  ΔG (A to B) (kcal/mol)
CC(=O)Nc1cncc(C=O)c1         CC(O)=Nc1cncc(C=O)c1         10.0                    10.7
CC(=O)Nc1cncc(C=O)c1         C=C(O)Nc1cncc(C=O)c1         23.7                    24.3
CC(=O)Nc1cncc(CO)c1          CC(O)=Nc1cncc(CO)c1          10.7                    11.3
CC(=O)Nc1cncc(CO)c1          C=C(O)Nc1cncc(CO)c1          23.9                    24.4
CC(=O)Nc1cncc(Cc2ccccc2)c1   C=C(O)Nc1cncc(Cc2ccccc2)c1   24.7                    25.3
CC(=O)Nc1cncc(Cc2ccccc2)c1   CC(O)=Nc1cncc(Cc2ccccc2)c1   9.6                     10.2
CC(=O)Nc1cncc(Cl)c1          CC(O)=Nc1cncc(Cl)c1          9.7                     10.3
CC(=O)Nc1cncc(Cl)c1          C=C(O)Nc1cncc(Cl)c1          24.2                    24.7
CC(=O)Nc1cncc(NC(C)=O)c1     C=C(O)Nc1cncc(NC(=C)O)c1     48.7                    49.9
CC(=O)Nc1cncc(NC(C)=O)c1     CC(=O)Nc1cncc(N=C(C)O)c1     9.4                     9.9
CC(=O)Nc1cncc(NC(C)=O)c1     C=C(O)Nc1cncc(N=C(C)O)c1     33.8                    34.8
CC(=O)Nc1cncc(NC(C)=O)c1     CC(O)=Nc1cncc(N=C(C)O)c1     19.6                    20.8
CC(=O)Nc1cncc(S(C)(=O)=O)c1  C=C(O)Nc1cncc(S(C)(=O)=O)c1  23.7                    24.2
CC(=O)Nc1cncc(S(C)(=O)=O)c1  CC(O)=Nc1cncc(S(C)(=O)=O)c1  10.7                    11.2
CC(=O)Oc1cncc(-c2ccccc2)c1   C=C(O)Oc1cncc(-c2ccccc2)c1   24.9                    25.4
CC(=O)Oc1cncc(C#N)c1         C=C(O)Oc1cncc(C#N)c1         25.1                    25.5